Reaction enthalpies from bond strengths, computed (isolated molecules, 298.15 K, bond dissociation enthalpies in kJ/mol, ±1.9 kJ/mol):

C=CC1CC1C1CC1 + hydrogen chloride (Cl) → ClC1CC1C1CC1 + ethylene (C=C)
Broken: C-C in C=CC1CC1C1CC1 457.6, Cl-H in hydrogen chloride (Cl) 431.1
Formed: C-Cl in ClC1CC1C1CC1 383.8, C-H in ethylene (C=C) 462.1
ΔH = 888.7 - 845.9 = 42.8 kJ/mol

N=CC=CF + chlorine (ClCl) → FC=CCl + N=CCl
Broken: C-C in N=CC=CF 444.6, Cl-Cl in chlorine (ClCl) 242.0
Formed: C-Cl in FC=CCl 400.0, C-Cl in N=CCl 360.9
ΔH = 686.6 - 760.9 = -74.3 kJ/mol